Geometry and vibrations, calculated (gas phase, Å, at the energy minimum)

C[C@@H]1CS[C@H](C(C)(C)C)[C@@H]2CC[C@H](C)[C@@]2(N)C1, C15H29NS:

Vibrational wavenumbers, cm⁻¹: 66, 93, 103, 140, 145, 167, 176, 194, 221, 222, 234, 246, 249, 258, 268, 283, 285, 301, 312, 324, 341, 364, 375, 389, 401, 420, 427, 454, 497, 562, 601, 640, 684, 710, 737, 757, 800, 834, 844, 855, 890, 903, 906, 933, 945, 951, 961, 965, 968, 987, 1002, 1006, 1039, 1046, 1055, 1067, 1096, 1100, 1113, 1150, 1157, 1171, 1180, 1202, 1218, 1236, 1252, 1258, 1269, 1281, 1282, 1293, 1304, 1313, 1325, 1330, 1348, 1360, 1365, 1384, 1388, 1399, 1404, 1405, 1407, 1413, 1422, 1432, 1472, 1484, 1488, 1492, 1493, 1498, 1500, 1504, 1506, 1507, 1510, 1512, 1522, 1526, 1675, 2981, 3010, 3026, 3027, 3029, 3030, 3036, 3036, 3038, 3042, 3054, 3064, 3066, 3072, 3088, 3094, 3099, 3103, 3103, 3105, 3106, 3112, 3117, 3121, 3131, 3135, 3143, 3477, 3566
Zero-point energy: 265.3 kcal/mol
Entropy at 298.15 K (vibrations below 60 cm^-1 counted as 60): 558.8 J/(mol K)
Rotational constants (GHz): 0.540, 0.391, 0.278

46
C[C@@H]1CS[C@H](C(C)(C)C)[C@@H]2CC[C@H](C)[C@@]2(N)C1
H 2.08 -0.95 -3.71
H 0.38 0.42 -4.67
H -0.99 1.03 -3.74
C -0.59 2.33 0.79
H -0.61 -2.46 -0.13
H -1.44 -1.60 1.94
C 1.80 -0.67 -2.69
H 0.10 2.59 -0.01
H 1.83 -2.90 1.52
C -0.84 3.60 1.59
H 0.62 1.66 -3.44
C 0.31 -0.34 -2.65
H -0.35 -2.41 -2.39
C -0.05 -0.19 1.38
C 0.85 -2.43 1.50
C 0.53 -1.18 3.72
H 0.16 -3.13 1.98
H -2.00 -0.58 0.81
H -1.58 -1.34 -3.06
C -0.05 0.20 -1.24
H -2.38 2.75 -0.31
H -2.58 1.51 0.93
N -1.44 -0.63 1.66
H 1.14 1.54 1.78
H 0.57 -0.20 4.21
H 1.04 -2.61 -0.68
H -0.23 -1.88 -4.06
H 2.39 0.21 -2.41
S -1.83 0.61 -1.17
C -1.91 1.89 0.16
C -0.51 -1.57 -3.05
C 0.08 1.29 1.71
C 0.48 -0.59 -0.03
C 0.06 0.76 -3.68
C 0.87 -1.08 2.24
H -1.21 4.41 0.95
H 1.55 -0.34 0.00
H 1.87 -0.65 2.16
H -0.34 1.42 2.72
H 1.23 -1.84 4.22
C 0.41 -2.12 0.05
H -0.47 -1.58 3.87
H 2.07 -1.49 -2.03
H 0.45 1.16 -1.19
H -1.59 3.42 2.37
H 0.07 3.94 2.07

CO[C@@](O)(CP(C)C)OC(F)(F)F, C6H12F3O3P:

Vibrational wavenumbers, cm⁻¹: 45, 51, 74, 82, 88, 134, 146, 183, 197, 215, 219, 228, 284, 293, 304, 357, 399, 415, 456, 496, 543, 615, 632, 674, 698, 709, 736, 765, 811, 827, 840, 889, 918, 936, 974, 1042, 1045, 1109, 1187, 1194, 1210, 1238, 1253, 1266, 1293, 1318, 1320, 1335, 1394, 1454, 1466, 1470, 1477, 1479, 1483, 1501, 1525, 3030, 3033, 3060, 3067, 3118, 3118, 3131, 3134, 3142, 3149, 3165, 3720
Zero-point energy: 118.9 kcal/mol
Entropy at 298.15 K (vibrations below 60 cm^-1 counted as 60): 517.9 J/(mol K)
Rotational constants (GHz): 1.036, 0.459, 0.376

25
CO[C@@](O)(CP(C)C)OC(F)(F)F
H -0.54 3.31 0.56
C 0.34 0.58 0.22
P -0.93 1.36 -0.88
H 0.41 -0.48 -2.00
O 1.52 -1.56 0.65
C -0.69 -2.91 -0.21
C 2.70 -1.00 0.92
C 0.53 -0.88 -0.15
H -0.47 -3.06 -1.26
F 2.62 -0.07 1.88
O -0.65 -1.53 0.12
H -1.70 -3.24 0.01
H 1.27 1.11 0.06
H 0.06 0.66 1.27
H -2.71 0.08 0.15
C -0.56 3.11 -0.51
H -1.33 3.74 -0.97
C -2.45 1.14 0.11
F 3.51 -1.96 1.37
F 3.29 -0.43 -0.12
O 0.96 -1.06 -1.46
H 0.02 -3.47 0.40
H -2.32 1.50 1.13
H -3.27 1.68 -0.36
H 0.40 3.39 -0.94

O[C@@H](c1ccncc1)[C@@]12CCCC[C@@H]1CCS2, C14H19NOS:

Vibrational wavenumbers, cm⁻¹: 38, 67, 82, 113, 152, 177, 212, 230, 240, 248, 298, 332, 350, 363, 390, 406, 431, 496, 497, 528, 551, 590, 612, 620, 675, 693, 711, 765, 774, 824, 840, 846, 870, 894, 904, 916, 936, 942, 967, 985, 1005, 1009, 1014, 1032, 1070, 1081, 1091, 1096, 1100, 1116, 1128, 1149, 1160, 1186, 1209, 1224, 1237, 1244, 1248, 1283, 1287, 1295, 1304, 1328, 1355, 1359, 1366, 1373, 1377, 1392, 1397, 1403, 1431, 1446, 1485, 1487, 1490, 1496, 1506, 1507, 1531, 1609, 1648, 2988, 3019, 3026, 3027, 3039, 3049, 3056, 3071, 3074, 3075, 3081, 3090, 3118, 3135, 3169, 3173, 3191, 3215, 3706
Zero-point energy: 195.0 kcal/mol
Entropy at 298.15 K (vibrations below 60 cm^-1 counted as 60): 500.0 J/(mol K)
Rotational constants (GHz): 0.709, 0.338, 0.298

36
O[C@@H](c1ccncc1)[C@@]12CCCC[C@@H]1CCS2
H -2.25 -3.10 -2.54
H 0.35 1.84 -2.61
H -1.21 -4.52 1.16
C -1.93 -1.56 -1.09
H -1.10 -2.25 2.11
C 0.55 0.66 -0.79
H -1.70 0.10 1.83
H 0.72 -0.95 1.63
C 2.82 0.13 0.24
C 2.29 0.48 1.62
H -2.39 1.78 0.41
C -0.17 3.01 -0.86
C 0.81 0.13 1.71
H 2.25 1.98 -0.64
C -0.06 0.75 0.62
C -1.58 -1.29 0.24
C 2.06 0.92 -0.81
H -1.03 3.63 -1.10
H -1.19 1.39 -1.85
H -2.18 -0.75 -1.76
O -2.50 0.87 0.10
H 0.37 -0.35 -1.18
N -1.72 -3.93 -0.74
H 3.89 0.34 0.16
C -1.33 -2.38 1.06
C -1.49 0.12 0.75
C -0.16 1.70 -1.65
H 0.73 3.60 -1.03
H 2.83 -0.06 2.39
C -1.41 -3.67 0.53
C -1.98 -2.88 -1.52
H 0.41 0.41 2.69
H 2.42 0.69 -1.82
S -0.22 2.56 0.91
H 2.69 -0.95 0.06
H 2.44 1.55 1.80

O[C@@H](c1ccncc1)[C@@]12CCCC[C@H]1CCS2, C14H19NOS:

Vibrational wavenumbers, cm⁻¹: 50, 72, 93, 124, 139, 184, 207, 228, 246, 253, 298, 310, 356, 365, 388, 412, 436, 450, 484, 512, 539, 548, 599, 650, 662, 682, 711, 765, 806, 818, 832, 845, 858, 870, 888, 914, 954, 973, 977, 983, 1000, 1004, 1010, 1012, 1070, 1082, 1090, 1093, 1104, 1111, 1128, 1150, 1168, 1197, 1217, 1224, 1245, 1253, 1263, 1268, 1280, 1287, 1308, 1321, 1329, 1350, 1363, 1373, 1380, 1386, 1389, 1411, 1428, 1448, 1490, 1491, 1496, 1499, 1511, 1514, 1531, 1608, 1645, 2984, 3023, 3039, 3043, 3045, 3063, 3076, 3077, 3080, 3085, 3094, 3109, 3120, 3136, 3169, 3171, 3189, 3202, 3737
Zero-point energy: 195.1 kcal/mol
Entropy at 298.15 K (vibrations below 60 cm^-1 counted as 60): 498.7 J/(mol K)
Rotational constants (GHz): 0.681, 0.367, 0.336

36
O[C@@H](c1ccncc1)[C@@]12CCCC[C@H]1CCS2
H -0.17 -2.40 0.49
H -2.28 -1.50 1.14
H 1.62 0.96 -0.08
C -0.31 1.66 -0.55
C 0.55 -0.82 -0.67
H 3.59 -1.96 0.52
C 0.54 -0.96 1.86
H -2.58 -2.21 -1.08
H 1.74 -2.74 1.88
H -1.27 1.43 -2.47
H 1.67 -2.63 -0.83
H 3.05 -0.31 0.60
C -1.47 3.23 0.86
H 0.83 0.58 -2.72
S -0.56 -1.34 -2.02
C -2.32 2.79 -1.19
H 0.36 2.25 1.42
H -3.10 2.99 -1.92
H -1.83 0.13 0.66
C -0.20 -1.31 0.57
C 1.89 -1.57 -0.72
C -0.40 2.37 0.65
C 1.91 -1.66 1.83
N -2.44 3.44 -0.03
C -1.29 1.92 -1.50
O 1.42 0.97 -2.07
C -2.09 -1.24 -1.00
H 0.66 0.12 1.97
H -0.03 -1.31 2.72
C 0.84 0.71 -0.80
H -2.75 -0.48 -1.41
C 2.70 -1.34 0.56
H 2.49 -1.38 2.71
H 2.46 -1.26 -1.59
C -1.67 -0.93 0.44
H -1.55 3.77 1.79

O[C@@H](c1ccncc1)[C@]12CCCC[C@@H]1CCS2, C14H19NOS:

Vibrational wavenumbers, cm⁻¹: 36, 64, 78, 96, 138, 187, 200, 225, 240, 268, 297, 307, 349, 383, 390, 407, 453, 455, 470, 514, 535, 571, 590, 645, 662, 685, 700, 766, 800, 828, 834, 855, 862, 870, 893, 906, 956, 971, 980, 984, 1001, 1006, 1009, 1012, 1076, 1077, 1087, 1094, 1108, 1110, 1135, 1151, 1166, 1197, 1212, 1228, 1244, 1247, 1259, 1275, 1283, 1285, 1301, 1327, 1332, 1352, 1365, 1372, 1380, 1385, 1388, 1412, 1436, 1448, 1489, 1493, 1498, 1502, 1506, 1513, 1531, 1609, 1646, 2981, 3022, 3036, 3043, 3046, 3058, 3074, 3074, 3080, 3084, 3093, 3100, 3119, 3135, 3166, 3173, 3184, 3198, 3713
Zero-point energy: 195.0 kcal/mol
Entropy at 298.15 K (vibrations below 60 cm^-1 counted as 60): 503.6 J/(mol K)
Rotational constants (GHz): 0.721, 0.348, 0.284

36
O[C@@H](c1ccncc1)[C@]12CCCC[C@@H]1CCS2
H 1.21 -0.97 -2.66
H -1.19 1.28 -1.04
H 2.88 2.38 -0.18
C 0.56 -0.40 2.90
H 0.99 -1.34 2.58
H 0.02 -1.22 -4.81
H -2.59 -1.41 -0.71
H -1.29 0.13 3.93
C 0.13 -1.10 -2.67
C -0.59 -1.14 -1.48
H 1.07 -0.06 3.80
C -1.96 -1.35 -1.59
H 2.51 0.13 0.78
N -1.85 -1.44 -3.99
H 1.24 1.13 -1.49
H 1.19 -0.90 -0.37
C -0.53 -1.25 -3.88
C -2.53 -1.49 -2.84
H 0.24 1.57 2.20
C 0.12 -1.00 -0.15
H -1.21 -1.57 3.47
H -0.89 2.28 0.37
C -0.94 -0.56 3.17
C -0.48 1.47 -0.23
H 1.62 3.05 0.84
H -3.60 -1.64 -2.94
H 0.74 2.79 -1.41
C -0.32 0.25 0.67
C 0.66 0.64 1.79
H 2.69 1.28 2.09
H -0.89 -2.24 0.92
O 0.02 -2.21 0.58
C 1.91 2.16 0.28
C 0.87 1.90 -0.81
C 2.04 0.99 1.26
S -1.84 -0.15 1.62

O[C@@H](c1ccncc1)[C@]12CCCC[C@H]1CCS2, C14H19NOS:

Vibrational wavenumbers, cm⁻¹: 43, 64, 78, 101, 146, 173, 208, 213, 234, 248, 291, 318, 351, 381, 389, 414, 428, 481, 494, 509, 545, 579, 613, 638, 675, 694, 718, 765, 790, 815, 834, 845, 867, 890, 896, 910, 932, 953, 961, 983, 1006, 1009, 1012, 1048, 1069, 1074, 1090, 1095, 1099, 1112, 1125, 1142, 1170, 1189, 1210, 1221, 1237, 1244, 1246, 1284, 1290, 1293, 1300, 1325, 1346, 1350, 1365, 1370, 1378, 1386, 1394, 1402, 1429, 1445, 1486, 1491, 1496, 1497, 1506, 1512, 1531, 1609, 1648, 3018, 3024, 3027, 3035, 3040, 3047, 3057, 3074, 3075, 3080, 3086, 3092, 3098, 3131, 3166, 3174, 3185, 3218, 3742
Zero-point energy: 195.0 kcal/mol
Entropy at 298.15 K (vibrations below 60 cm^-1 counted as 60): 503.6 J/(mol K)
Rotational constants (GHz): 0.714, 0.319, 0.303

36
O[C@@H](c1ccncc1)[C@]12CCCC[C@H]1CCS2
H 0.54 1.34 0.04
H -1.36 -0.68 -2.95
H -1.28 1.86 1.57
H 0.87 -1.30 -0.98
C 1.73 -2.05 1.37
C -0.32 -0.69 -2.64
C 0.98 -0.89 1.58
H -0.96 -0.16 1.99
H -0.15 2.66 -1.84
H -3.36 1.92 -0.63
C 3.09 -2.02 1.66
H -1.57 1.67 -2.12
H -3.55 1.44 1.05
C -0.19 -1.22 -1.22
H 0.19 1.10 -3.75
H -1.45 3.02 0.27
H 3.69 -2.91 1.51
H 1.26 -2.95 1.01
C -0.50 -0.84 1.27
C 1.64 0.22 2.09
H 1.30 0.72 -2.45
C -2.88 1.39 0.19
C -0.53 1.64 -1.79
H 1.11 1.13 2.31
H 0.22 -1.36 -3.32
N 3.74 -0.96 2.13
C 0.24 0.72 -2.73
H -0.61 -2.22 -1.13
O -1.01 -2.14 1.45
H 3.53 1.00 2.75
C -0.83 -0.31 -0.16
S -2.66 -0.34 -0.32
C -1.49 1.96 0.50
H -1.96 -2.08 1.26
C 3.01 0.14 2.35
C -0.48 1.18 -0.33